Conformers of C1CC[C@]2(CCc3nn[nH]n3)C[C@@H]2NC1 (computed, gas phase, atoms numbered as in the SMILES, hydrogens last, ±0.1 kcal/mol)

| conformer | shape | relative energy (kcal/mol) |
| --- | --- | --- |
| 1 | C3-C4-C5-C6 -64°; C4-C5-C6-C7 -59°; C5-C6-C7-N8 -67° | 0.00 |
| 2 | C3-C4-C5-C6 -63°; C4-C5-C6-C7 -55°; C5-C6-C7-N8 101° | 0.13 |
| 3 | C3-C4-C5-C6 60°; C4-C5-C6-C7 58°; C5-C6-C7-N8 -95° | 0.27 |
| 4 | C3-C4-C5-C6 -72°; C4-C5-C6-C7 179°; C5-C6-C7-N8 -82° | 0.38 |
| 5 | C3-C4-C5-C6 61°; C4-C5-C6-C7 62°; C5-C6-C7-N8 77° | 1.07 |